# Calculated tautomeric equilibria (isolated molecules, 298.15 K, ±0.7 kcal/mol)

tautomer A	tautomer B	ΔH (A to B) (kcal/mol)	ΔG (A to B) (kcal/mol)
CC(O)=NC1=NC=CC1O	CC(=O)Nc1[nH]ccc1O	-17.4	-18.7
CC(=O)NC1=NC=CC1O	CC(=O)Nc1[nH]ccc1O	-10.6	-11.5
C=C(O)NC1=NC=CC1O	CC(=O)Nc1[nH]ccc1O	-30.5	-31.9
CC(O)=NC1=NC=CC1[Si](C)(C)CNO	CC(=O)Nc1[nH]ccc1[Si](C)(C)CNO	-13.8	-14.2
CC(O)=Nc1[nH]ccc1[Si](C)(C)CNO	CC(=O)Nc1[nH]ccc1[Si](C)(C)CNO	-13.2	-13.2
CC(=O)N=C1NC=CC1[Si](C)(C)CNO	CC(=O)Nc1[nH]ccc1[Si](C)(C)CNO	-9.9	-9.6
C=C(O)NC1=NC=CC1[Si](C)(C)CNO	CC(=O)Nc1[nH]ccc1[Si](C)(C)CNO	-28.6	-29.0
CC(O)=Nc1c(B(O)O)ccc2ncncc12	CC(=O)Nc1c(B(O)O)ccc2ncncc12	-3.1	-3.7
C=C(O)N=c1c(B(O)O)ccc2[nH]cncc1-2	CC(=O)Nc1c(B(O)O)ccc2ncncc12	-44.8	-45.8
C=C(O)N=c1c(B(O)O)ccc2nc[nH]cc1-2	CC(=O)Nc1c(B(O)O)ccc2ncncc12	-38.8	-40.0
C=C(O)Nc1c(B(O)O)ccc2ncncc12	CC(=O)Nc1c(B(O)O)ccc2ncncc12	-21.1	-22.1
C=C(O)Nc1c(Br)cnc(N(C)C)c1C(C)(C)C	CC(=O)Nc1c(Br)cnc(N(C)C)c1C(C)(C)C	-23.1	-23.7
C=C(O)N=c1c(Br)c[nH]c(N(C)C)c1C(C)(C)C	CC(=O)Nc1c(Br)cnc(N(C)C)c1C(C)(C)C	-40.6	-40.1
CC(=O)N=c1c(Br)c[nH]c(N(C)C)c1C(C)(C)C	CC(=O)Nc1c(Br)cnc(N(C)C)c1C(C)(C)C	-21.0	-20.0
CC(O)=Nc1c(CN)ccnc1OC(F)(F)F	CC(=O)Nc1c(CN)ccnc1OC(F)(F)F	-8.6	-9.5
C=C(O)Nc1c(CN)ccnc1OC(F)(F)F	CC(=O)Nc1c(CN)ccnc1OC(F)(F)F	-23.6	-24.1
CC(O)=Nc1c(COc2ncc[nH]2)[nH]c(Br)c1C(C)(C)C	CC(=O)Nc1c(COc2ncc[nH]2)[nH]c(Br)c1C(C)(C)C	-8.9	-9.1
C=C(O)Nc1c(COc2ncc[nH]2)[nH]c(Br)c1C(C)(C)C	CC(=O)Nc1c(COc2ncc[nH]2)[nH]c(Br)c1C(C)(C)C	-23.7	-23.8